Reaction energies (computed, isolated molecules, 298.15 K, ±0.03 eV)

{"reaction": "FC(F)(F)N1C(Cl)C1Cl + hydrogen chloride, Cl ⇌ FC(F)(F)N1CC1Cl + chlorine, ClCl", "heat_of_reaction_ev": 1.102, "delta_g_ev": 1.077}
{"reaction": "OC1CN1C(F)(F)F + hydrogen chloride, Cl ⇌ FC(F)(F)N1CC1Cl + water, O", "heat_of_reaction_ev": 0.014, "delta_g_ev": -0.002}
{"reaction": "O=[N+]([O-])c1ccc(F)cc1 + water, O ⇌ fluorobenzene, Fc1ccccc1 + nitric acid, O[N+](=O)[O-]", "heat_of_reaction_ev": 1.295, "delta_g_ev": 1.241}
{"reaction": "Fc1ccc(Cl)cc1 + hydrogen chloride, Cl ⇌ fluorobenzene, Fc1ccccc1 + chlorine, ClCl", "heat_of_reaction_ev": 1.235, "delta_g_ev": 1.216}